Enthalpies of isomers, computed (gas phase, 298.15 K, ±0.2 kcal/mol)

C8H11F3O2

isomer: relative enthalpy (kcal/mol)
- FC(F)(F)O/C=C/OCC1CCC1: 0.1
- FC(F)(F)O/C=C\OCC1CCC1: 0.0

C13H14O2

- O=C1O[C@@H](C2CC2)C[C@H]1c1ccccc1: 0.0
- O=C1O[C@@H](C2CC2)C[C@@H]1c1ccccc1: 0.3